Reaction enthalpies from bond strengths, computed (isolated molecules, 298.15 K, bond dissociation enthalpies in kcal/mol, from a machine-learned potential, ±0.6 kcal/mol):

C=C(C)CC(=O)N(C)C + hydrogen sulfide, S → methanethiol, CS + C=CCC(=O)N(C)C; broken C-C in C=C(C)CC(=O)N(C)C 99.6, S-H in hydrogen sulfide, S 90.9; formed C-S in methanethiol, CS 74.4, C-H in C=CCC(=O)N(C)C 107.6; ΔH 190.5 - 182.0 = 8.5 kcal/mol

C=Cc1cc(C(=O)OC)cc(CC)n1 + chloromethane, CCl → CCc1cc(C(=O)OC)cc(C)n1 + vinyl chloride, C=CCl; broken C-C in C=Cc1cc(C(=O)OC)cc(CC)n1 112.7, C-Cl in chloromethane, CCl 83.6; formed C-C in CCc1cc(C(=O)OC)cc(C)n1 100.1, C-Cl in vinyl chloride, C=CCl 94.6; ΔH 196.3 - 194.7 = 1.6 kcal/mol

O=[N+]([O-])CNc1cccc(-c2ccccc2)c1 + ammonia, N → Nc1cccc(-c2ccccc2)c1 + NC[N+](=O)[O-]; broken C-N in O=[N+]([O-])CNc1cccc(-c2ccccc2)c1 102.1, N-H in ammonia, N 107.2; formed C-N in Nc1cccc(-c2ccccc2)c1 104.1, N-H in NC[N+](=O)[O-] 101.5; ΔH 209.3 - 205.6 = 3.7 kcal/mol